# Bird cut from lithium fluoride, Li18F18, calculated

Root-mean-square spreads of the atoms along three axes (Å): as cut 3.9 × 2.4 × 1.1, relaxed 3.4 × 1.6 × 1.2

Energy released: 21.3 eV, ±2%

As cut (Å):
Li -3.89 0.04 -0.01
Li -1.96 -1.98 -0.03
F -1.97 -1.95 1.98
F -1.95 -0.00 -0.01
Li -1.96 0.01 2.00
Li -0.00 -9.80 1.95
Li 0.01 -7.86 -0.00
F 0.03 -7.82 1.97
F 0.02 -5.86 -0.04
Li -0.00 -5.87 1.96
Li 0.02 -3.91 -0.01
F -0.00 -3.90 1.96
F 0.01 -1.95 -0.02
Li 0.05 -1.98 1.93
Li 0.00 -0.01 -0.00
F 0.00 0.00 2.00
F -0.00 1.96 0.01
Li -0.00 1.96 1.96
F 0.00 3.86 1.97
Li -0.01 5.92 1.97
F 0.03 5.90 3.96
F 0.03 7.85 1.95
Li 0.04 7.84 3.90
Li 1.96 -1.97 0.03
F 1.96 -1.94 1.95
F 1.93 0.01 0.04
Li 1.94 -0.02 1.97
F 1.96 1.94 1.98
F 3.92 -1.95 -0.02
Li 3.91 -1.94 1.96
Li 3.90 -0.01 -0.02
F 3.90 0.01 1.95
Li 3.92 -0.02 3.93
F 5.87 -1.96 2.02
Li 5.89 -0.00 1.97
F 5.88 -0.01 3.94

Relaxed (Å):
Li (-1.81, 2.71, 1.62); Li (-1.43, -1.95, 0.08); F (-2.03, -1.98, 1.75); F (-1.36, -0.17, -0.15); Li (-1.84, -0.16, 1.68); Li (4.42, -2.26, 2.95); Li (4.32, -4.50, 1.82); F (3.88, -3.91, 3.44); F (2.66, -4.37, 0.99); Li (2.26, -3.51, 2.76); Li (0.84, -4.01, 0.85); F (0.50, -3.53, 2.55); F (0.09, -2.85, -0.30); Li (-0.55, -2.12, 2.69); Li (-0.01, 0.93, 0.02); F (0.04, -0.35, 2.45); F (-0.14, 2.23, 1.26); Li (0.75, 1.39, 2.56); F (-2.67, 1.28, 2.31); Li (-4.01, 2.35, 2.72); F (-5.34, 3.36, 3.21); F (-3.05, 3.93, 1.94); Li (-4.50, 4.64, 2.53); Li (1.24, -1.68, -0.94); F (2.82, -1.89, 1.95); F (1.52, -0.03, -0.15); Li (1.73, -0.52, 1.71); F (2.47, 0.97, 2.45); F (2.98, -1.95, -1.12); Li (3.45, -2.80, 0.37); Li (3.29, -0.26, -0.63); F (4.65, 0.07, 0.41); Li (4.16, 0.47, 2.15); F (5.12, -2.99, 1.14); Li (5.65, -1.23, 1.14); F (5.32, -0.74, 2.84)

# Bird cut from silicon, H50Si39, heated, 1.5 ps at each temperature

| temperature (K) | bonds left from before heating | pieces | outcome |
| --- | --- | --- | --- |
| 300 | 100% | 1 | holds its shape |
| 700 | 100% | 1 | holds its shape |
| 1100 | 100% | 1 | holds its shape |
| 1600 | 100% | 1 | holds its shape |
| 2200 | 100% | 1 | holds its shape |

# Ladder cut from copper, Cu24

Root-mean-square spreads of the atoms along three axes (Å): as cut 4.4 × 3.2 × 0.0, relaxed 3.3 × 3.2 × 0.1

Energy released: 11.0 eV, error not measured

# Ring cut from diamond, C55H90, heated, 1.5 ps at each temperature

temperature (K)  bonds left from before heating  pieces  outcome
300              100%                            1       holds its shape
700              100%                            1       holds its shape
1100             100%                            1       holds its shape
1600             100%                            1       bends but holds
2200             100%                            1       bends but holds